# Electron affinities of radicals (calculated, gas phase, 298.15 K, ±2 kJ/mol)

radical: anion | electron affinity (kJ/mol)
CC1C[C](C(=O)OCBr)CCN1: CC1C[C-](C(=O)OCBr)CCN1 | 200.2
CC1CC(C(=O)OCBr)CC[N]1: CC1CC(C(=O)OCBr)CC[N-]1 | 120.0
CC1C[C](C(N)=O)Cc2ncnnc21: CC1C[C-](C(N)=O)Cc2ncnnc21 | 185.8
CC1CC(C([NH])=O)Cc2ncnnc21: CC1CC(C([NH-])=O)Cc2ncnnc21 | 325.9
CC1CC(C=N[O])C1: CC1CC(C=N[O-])C1 | 144.5